Calculated enthalpies of homolysis of CN=NCc1ccc(Cl)cc1 (gas phase, 298.15 K, ±0.02 eV)

bond: radicals formed; enthalpy of homolysis (eV)
C-N: CN=[N] + [CH2]c1ccc(Cl)cc1; 1.775
C-N: [CH3] + [N]=NCc1ccc(Cl)cc1; 2.316
C-H: CN=N[CH]c1ccc(Cl)cc1 + [H]; 3.367
C-H: [CH2]N=NCc1ccc(Cl)cc1 + [H]; 3.858
C-C: [CH2]N=NC + Clc1cc[c]cc1; 3.945
C-Cl: CN=NCc1cc[c]cc1 + [Cl]; 4.208
C-H: CN=NCc1[c]cc(Cl)cc1 + [H]; 4.906
C-H: CN=NCc1c[c]c(Cl)cc1 + [H]; 4.962